# Tautomers (calculated, isolated molecules, 298.15 K, ±0.02 eV)

{"tautomer_a": "O=[N+]([O-])c1noc(S)n1", "tautomer_b": "O=[N+]([O-])c1noc(=S)[nH]1", "delta_h_a_to_b_ev": 0.043, "delta_g_a_to_b_ev": 0.058}
{"tautomer_a": "O=[N+]([O-])c1noc(S)n1", "tautomer_b": "O=[N+]([O-])c1nc(=S)o[nH]1", "delta_h_a_to_b_ev": 0.656, "delta_g_a_to_b_ev": 0.667}
{"tautomer_a": "COC(=O)C(C)CCl", "tautomer_b": "COC(O)=C(C)CCl", "delta_h_a_to_b_ev": 1.100, "delta_g_a_to_b_ev": 1.080}
{"tautomer_a": "CC(C)c1nc2ccc(S)cc2[nH]1", "tautomer_b": "CC(C)c1nc2c([nH]1)C=CC(=S)C2", "delta_h_a_to_b_ev": 0.872, "delta_g_a_to_b_ev": 0.892}
{"tautomer_a": "CC(C)c1nc2ccc(S)cc2[nH]1", "tautomer_b": "CC(C)=C1NC2=CCC(=S)C=C2N1", "delta_h_a_to_b_ev": 1.597, "delta_g_a_to_b_ev": 1.572}
{"tautomer_a": "CC(C)c1nc2ccc(S)cc2[nH]1", "tautomer_b": "CC(C)C1=NC2=CC=C(S)CC2=N1", "delta_h_a_to_b_ev": 1.273, "delta_g_a_to_b_ev": 1.247}
{"tautomer_a": "CC(C)c1nc2ccc(S)cc2[nH]1", "tautomer_b": "CC(C)=c1nc2c([nH]1)=CC=C(S)C2", "delta_h_a_to_b_ev": 1.451, "delta_g_a_to_b_ev": 1.408}